**Geometry, calculated (gas phase, Å, at the energy minimum)**

18
C4H10O2S2
H 0.7610 -1.6568 -3.6929
H -0.7718 -0.0295 -0.5170
H 1.4123 -1.2136 0.0481
C 1.3914 -0.1955 -0.3398
S 1.7474 -0.2215 -2.1068
C -1.7617 1.2814 1.9161
H -0.4313 -1.2273 -2.4639
H -1.9961 1.2387 2.9772
H 0.0770 1.5242 -0.3122
S -0.2507 0.3877 1.7236
O 0.7868 1.1145 2.3964
H 2.2024 0.3597 0.1278
H 0.8202 -2.4442 -2.1074
C 0.6055 -1.5127 -2.6267
O -0.4983 -0.9848 2.0613
C 0.0609 0.4735 -0.0266
H -2.5430 0.7955 1.3387
H -1.6121 2.3108 1.6041
SMILES: CSCCS(C)(=O)=O

33
C14H18O
C -0.3121 -1.7639 -1.6735
C -0.0270 0.7398 -1.6173
C -1.0196 -1.8328 1.1716
H -1.9982 -0.3381 -0.0321
C 0.2643 -2.0398 1.9698
H -1.2961 -3.9476 0.7985
H -2.3339 -2.9000 -0.1532
C -0.3447 -3.0826 -0.9377
C -0.9979 -0.5301 0.3701
H -0.6222 -3.8647 -1.6411
H 1.1419 -2.1246 1.3291
H 0.6164 0.6154 -2.4886
C -0.0104 -0.5552 -0.8070
H 1.6078 4.9161 1.3722
H 0.9969 -0.7058 -0.4009
C -1.3210 -3.0093 0.2421
H -0.7947 4.6344 0.8446
H 3.2534 3.2868 0.4940
H -1.8405 -1.7606 1.8898
H 0.2031 -2.9506 2.5657
H -1.0356 0.9049 -1.9991
H -0.7526 0.3100 1.0222
O -0.5459 -1.6760 -2.8599
C -0.4917 2.8513 -0.3093
H 0.4339 -1.2031 2.6476
H 0.6629 -3.2944 -0.5708
C 0.4225 1.9237 -0.8056
C 1.2780 4.0833 0.7675
H -1.5430 2.7330 -0.5390
C 1.7748 2.0978 -0.5042
C 2.2015 3.1660 0.2753
H 2.5001 1.3927 -0.8919
C -0.0703 3.9241 0.4709
SMILES: C[C@@H]1CCC(=O)[C@@H](Cc2ccccc2)C1

33
C14H18O
H 0.7532 1.1190 1.1492
C -2.3272 1.5454 -0.5418
C -3.4678 -0.5823 -1.9080
H 1.7337 -1.4875 3.6470
H 1.3462 0.2215 3.4489
H -0.5126 -0.0892 1.0009
H 3.5073 -1.3391 1.8391
O 2.7046 1.0626 -1.7272
H 0.2471 0.9760 -2.5506
C 1.1235 -0.7825 3.0827
C -3.6846 1.2731 -0.3966
H 0.5458 -0.9900 -1.0329
H 1.1663 -1.8927 1.2533
C 1.4101 -0.8785 1.5917
H 2.9898 -1.7367 -0.5437
H -1.5056 -0.9177 -2.7042
C 3.1829 -0.7151 -0.2027
C -1.5234 0.7612 -1.3676
H 4.2159 -0.4641 -0.4334
H -3.9072 -1.4092 -2.4483
H 0.1856 2.0352 -1.1630
H 3.1528 0.3706 1.6595
C -2.1134 -0.3050 -2.0495
H -4.2917 1.8948 0.2464
C 2.8848 -0.6262 1.2958
C 0.5442 0.0994 0.8035
H -5.3125 -0.0050 -0.9691
C 2.2764 0.2137 -0.9754
H 0.0758 -0.9924 3.2969
C -0.0493 1.0254 -1.5027
C -4.2584 0.2066 -1.0781
C 0.7933 0.0291 -0.7087
H -1.8858 2.3796 -0.0114
SMILES: C[C@@H]1CCC(=O)[C@H](Cc2ccccc2)C1